Acidities of C1CCC2NNCC2C1 (calculated, isolated molecules, 298.15 K, ±0.5 kcal/mol)

ion formed        atom  deprotonation enthalpy (kcal/mol)
C1CCC2[N-]NCC2C1  N     384.4
C1CCC2N[N-]CC2C1  N     387.3